**Computed reaction energies (isolated molecules, 298.15 K, ±3 kJ/mol)**

reaction	type	reaction enthalpy (kJ/mol)
CC(=O)NCC(C)(C)S + O ⇌ CC(=O)O + CC(C)(S)CN	hydrolysis of the C(=O)-N bond	28
CC(=O)NCC(C)(C)S + C ⇌ CC(C)S + CCNC(C)=O	exchange of groups with methane	30
CC(=O)NCC(C)(C)S + ClCl ⇌ CC(=O)NC(Cl)C(C)(C)S + Cl	chlorination of a saturated carbon	-130
CC(=O)NCC(C)(C)S + C ⇌ CC + CC(=O)NCC(C)S	exchange of groups with methane	24
CC(=O)NCC(C)(C)S + ClCl ⇌ CC(=O)NCC(C)(S)CCl + Cl	chlorination of a saturated carbon	-118
CC(=O)OC(C)(C)CF + O ⇌ CC(=O)O + CC(C)(O)CF	hydrolysis of the C(=O)-O bond	-1
CC(=O)OC(C)(C)CF + C ⇌ CC(=O)OC(C)(C)C + CF	exchange of groups with methane	18
CC(=O)OC(C)(C)CF + ClCl ⇌ CC(C)(CF)OC(=O)CCl + Cl	chlorination of a saturated carbon	-97
CC(=O)OC(C)(C)CF + C ⇌ CC + CC(C)(CF)OC=O	exchange of groups with methane	42
CC(=O)OC(C)(C)CF + ClCl ⇌ CC(=O)OC(C)(C)C(F)Cl + Cl	chlorination of a saturated carbon	-128